Reaction energies (computed, isolated molecules, 298.15 K, ±0.03 eV):

{"reaction": "CCc1nc([N+](=O)[O-])co1 + 3 [H][H] ⇌ CCc1nc(N)co1 + 2 O", "type": "reduction of the nitro group with hydrogen", "delta_h_ev": -4.926, "delta_g_ev": -4.786}
{"reaction": "CCc1nc([N+](=O)[O-])co1 + O[N+](=O)[O-] ⇌ CCc1nc([N+](=O)[O-])c([N+](=O)[O-])o1 + O", "type": "nitration of the aromatic ring with nitric acid", "delta_h_ev": -0.596, "delta_g_ev": -0.544}
{"reaction": "CCc1nc([N+](=O)[O-])co1 + C ⇌ CC + Cc1nc([N+](=O)[O-])co1", "type": "exchange of groups with methane", "delta_h_ev": 0.117, "delta_g_ev": 0.074}
{"reaction": "CCc1nc([N+](=O)[O-])co1 + ClCl ⇌ O=[N+]([O-])c1coc(CCCl)n1 + Cl", "type": "chlorination of a saturated carbon", "delta_h_ev": -1.162, "delta_g_ev": -1.148}